Proton affinities of N#CC(O)CN, computed (isolated molecules, 298.15 K, from a machine-learned potential, ±1.8 kJ/mol)

ion formed	atom	proton affinity (kJ/mol)
N#CC(O)C[NH3+]	N	876
[NH+]#CC(O)CN	N	788